Conformers of C=C(C)COCOCC, calculated (isolated molecules, atoms numbered as in the SMILES, hydrogens last, from a machine-learned potential, ±0.4 kJ/mol)

conformer,shape,relative energy (kJ/mol)
1,C1-C2-C4-O5 122°; C2-C4-O5-C6 -71°; C4-O5-C6-O7 -66°; O5-C6-O7-C8 -67°; C6-O7-C8-C9 -179°,0.00
2,C1-C2-C4-O5 0°; C2-C4-O5-C6 -179°; C4-O5-C6-O7 -66°; O5-C6-O7-C8 -66°; C6-O7-C8-C9 -178°,1.59
3,C1-C2-C4-O5 -7°; C2-C4-O5-C6 -85°; C4-O5-C6-O7 -71°; O5-C6-O7-C8 -68°; C6-O7-C8-C9 -178°,2.33
4,C1-C2-C4-O5 0°; C2-C4-O5-C6 -176°; C4-O5-C6-O7 67°; O5-C6-O7-C8 67°; C6-O7-C8-C9 -95°,4.64
5,C1-C2-C4-O5 -125°; C2-C4-O5-C6 -175°; C4-O5-C6-O7 -64°; O5-C6-O7-C8 -68°; C6-O7-C8-C9 -83°,5.94